Distorted molecules, calculated positions (Å) and forces (eV/Å, ±0.009). Atoms in the order of the SMILES, hydrogens last

# CC(=O)O[C@H]1C(=O)NC(=O)[C@H]1Cc1ccccc1

Energy above the relaxed shape: 0.484 eV

atom x y z Fx Fy Fz
C1 3.626 1.345 1.001 2.344 -0.885 -0.367
C2 2.395 2.078 0.730 -0.929 -0.543 0.240
O3 2.288 3.245 0.577 -0.018 1.615 -0.329
O4 1.321 1.243 0.738 0.488 -0.943 0.222
C5 0.082 1.769 0.399 -0.108 0.756 -0.255
C6 -0.206 1.586 -1.093 2.057 -0.245 -1.126
O7 0.621 1.569 -2.008 -1.739 0.128 1.646
N8 -1.559 1.433 -1.179 -1.618 -0.136 -2.138
C9 -2.212 1.211 0.011 3.011 -0.056 1.553
O10 -3.358 1.036 0.207 -2.374 -0.213 -0.211
C11 -1.102 1.121 1.118 -0.305 0.532 -1.295
C12 -0.899 -0.326 1.534 -1.577 -0.294 -1.264
C13 -0.805 -1.283 0.387 1.052 -1.036 -1.436
C14 -1.965 -1.904 -0.156 1.200 0.914 0.646
C15 -1.866 -2.737 -1.254 0.114 -0.474 -0.057
C16 -0.621 -3.056 -1.819 -1.332 0.966 1.125
C17 0.505 -2.467 -1.290 1.244 -0.295 -0.134
C18 0.471 -1.599 -0.211 -2.334 0.295 0.647
H19 4.470 2.053 1.177 -0.783 -0.492 -0.328
H20 3.546 0.723 1.896 -0.206 -0.026 -0.234
H21 3.894 0.673 0.126 -0.408 0.788 1.044
H22 0.108 2.855 0.576 -0.159 -0.230 -0.030
H23 -2.076 1.319 -2.078 0.843 0.223 1.086
H24 -1.409 1.707 1.962 -0.185 0.264 0.445
H25 -1.759 -0.630 2.113 -0.171 0.089 0.408
H26 -0.039 -0.383 2.107 1.614 -0.130 1.303
H27 -2.912 -1.690 0.318 -0.135 -0.060 -0.123
H28 -2.774 -3.197 -1.614 0.008 -0.079 -0.199
H29 -0.581 -3.741 -2.614 0.208 -0.668 -0.902
H30 1.469 -2.745 -1.708 -0.079 0.155 0.033
H31 1.358 -1.156 0.193 0.278 0.081 0.028

# C=CC/C(C=O)=N\C

Energy above the relaxed shape: 5.391 eV

atom x y z Fx Fy Fz
C1 1.454 1.231 -0.916 -13.930 -10.341 10.533
C2 1.637 0.310 0.143 -2.098 1.731 -2.131
C3 0.690 -0.577 1.035 -2.701 0.856 -9.202
C4 -0.830 0.054 0.609 7.487 1.091 7.890
C5 -1.453 0.987 1.585 4.192 -3.523 3.302
O6 -0.832 0.935 2.688 -2.769 1.897 -2.112
N7 -1.412 -0.345 -0.305 -5.760 -0.608 -8.128
C8 -1.019 -1.086 -1.408 2.301 -5.272 1.252
H9 2.104 1.630 -1.287 12.849 7.730 -7.316
H10 0.411 1.458 -1.153 0.489 0.151 -0.296
H11 2.611 0.123 0.371 2.863 -0.417 0.629
H12 0.922 -0.383 1.986 0.763 -0.468 3.730
H13 0.694 -1.633 0.344 0.209 2.384 3.147
H14 -2.443 1.219 1.316 -1.549 1.438 0.314
H15 -1.064 -0.632 -2.351 -0.368 1.171 -0.942
H16 -1.764 -1.969 -1.392 1.449 1.007 -0.525
H17 0.205 -1.560 -1.359 -3.427 1.172 -0.146

# C[C@](N)(O)C(F)F

Energy above the relaxed shape: 1.055 eV

atom x y z Fx Fy Fz
C1 0.334 1.092 -0.791 3.597 2.355 -1.890
C2 -0.252 0.097 0.039 -2.315 -1.956 2.180
N3 -0.807 -0.954 -0.826 0.503 -2.612 0.650
O4 -1.381 0.633 0.839 1.583 -0.638 -0.925
C5 0.660 -0.447 1.158 1.146 3.700 -3.963
F6 1.786 -0.904 0.554 1.320 0.451 -0.207
F7 0.154 -1.448 1.664 -3.049 -5.117 3.316
H8 1.240 0.618 -1.347 -1.735 0.739 0.509
H9 -0.417 1.499 -1.503 0.758 -0.154 0.469
H10 0.865 1.911 -0.200 -1.152 -0.815 -0.645
H11 -1.117 -1.808 -0.219 0.746 2.146 -1.402
H12 -0.080 -1.351 -1.504 -1.254 0.973 1.423
H13 -2.032 0.706 0.150 -0.841 0.189 -0.160
H14 0.840 0.310 1.881 0.694 0.740 0.644